**Reaction energies, calculated (isolated molecules, 298.15 K, ±3 kJ/mol)**

reaction: type; reaction enthalpy (kJ/mol)
CS(=O)(=O)c1ccc(F)o1 + nitric acid (O[N+](=O)[O-]) → CS(=O)(=O)c1cc([N+](=O)[O-])c(F)o1 + water (O): nitration of the aromatic ring with nitric acid; -89.4